Calculated positions (Å) and forces (eV/Å, ±0.009), distorted molecules. Atoms in the order of the SMILES, hydrogens last

## O=[N+]([O-])[C@H]1O[C@H]1CF

Energy above the relaxed shape: 2.094 eV

Positions:
O1 2.295 1.075 0.914
N2 1.339 0.328 1.055
O3 0.639 0.226 2.043
C4 1.031 -0.506 -0.144
O5 0.141 -1.546 0.034
C6 -0.292 -0.424 -0.757
C7 -1.400 0.422 -0.542
F8 -2.598 -0.096 -0.699
H9 1.940 -0.669 -0.702
H10 -0.350 -0.631 -1.820
H11 -1.428 0.388 0.868
H12 -1.312 1.440 -0.573

Forces:
O1 0.040 0.038 -0.052
N2 -0.147 -0.031 0.175
O3 0.105 -0.025 -0.059
C4 -0.182 0.243 0.025
O5 -0.471 0.245 0.267
C6 1.445 -1.232 -2.995
C7 -0.507 -0.565 9.888
F8 -1.809 -0.819 -2.170
H9 -0.001 0.017 -0.030
H10 0.875 -0.808 -0.388
H11 0.544 0.463 -3.247
H12 0.109 2.473 -1.412

## C=C(C)C/C(=N\C)C(C)=O

Energy above the relaxed shape: 0.616 eV

Positions:
C1 0.172 -2.259 -1.643
C2 0.758 -1.165 -0.860
C3 1.677 -0.287 -1.522
C4 0.369 -1.071 0.527
C5 -0.241 0.285 0.793
N6 -1.434 0.660 0.538
C7 -2.364 -0.268 -0.077
C8 0.662 1.336 1.398
C9 0.071 2.684 1.696
O10 1.827 1.074 1.616
H11 -0.531 -2.954 -1.203
H12 0.433 -2.404 -2.682
H13 2.601 -0.266 -0.942
H14 1.271 0.726 -1.503
H15 1.908 -0.543 -2.553
H16 1.283 -1.140 1.116
H17 -0.314 -1.854 0.856
H18 -2.274 -0.189 -1.162
H19 -3.374 0.019 0.200
H20 -2.194 -1.311 0.196
H21 -0.290 3.142 0.776
H22 -0.792 2.581 2.350
H23 0.833 3.305 2.157

Forces:
C1 1.787 3.382 2.409
C2 -3.487 -6.438 -4.441
C3 1.241 1.595 0.016
C4 0.171 0.802 1.630
C5 -0.144 0.190 0.332
N6 0.064 -0.016 -0.040
C7 -0.010 -0.041 0.006
C8 0.016 0.016 -0.018
C9 0.028 0.022 0.020
O10 -0.012 -0.005 -0.004
H11 0.033 0.084 0.111
H12 0.085 0.105 0.021
H13 0.223 0.244 -0.111
H14 0.208 0.224 -0.094
H15 -0.189 -0.184 0.131
H16 -0.047 0.049 0.327
H17 0.072 -0.036 -0.284
H18 0.004 -0.004 0.015
H19 -0.010 0.004 0.008
H20 -0.010 0.023 -0.018
H21 -0.004 -0.003 -0.001
H22 0.000 0.001 -0.002
H23 -0.019 -0.012 -0.014